Conformers, computed (gas phase, atoms numbered as in the SMILES, hydrogens last, from a machine-learned potential, ±0.1 kcal/mol):

**CP(C)[C@@H]1O[C@@H]1c1ccc(C#N)cc1**

conformer: shape | ΔE (kcal/mol)
- 1: C1-P2-C4-O5 161°; O5-C6-C7-C8 -5° | 0.00
- 2: C1-P2-C4-O5 -78°; O5-C6-C7-C8 36° | 0.85
- 3: C1-P2-C4-O5 55°; O5-C6-C7-C8 -163° | 3.62

**CP(C)[C@@H]1O[C@H]1c1ccc(C#N)cc1**

- 1: C1-P2-C4-O5 38°; O5-C6-C7-C8 16° | 0.00
- 2: C1-P2-C4-O5 -81°; O5-C6-C7-C8 19° | 0.64
- 3: C1-P2-C4-O5 -84°; O5-C6-C7-C8 -163° | 0.65
- 4: C1-P2-C4-O5 158°; O5-C6-C7-C8 -165° | 1.69

**CP(C)[C@@H]1O[C@@H]1c1cccs1**

- 1: C1-P2-C4-O5 -101°; O5-C6-C7-C8 -5° | 0.00
- 2: C1-P2-C4-O5 -96°; O5-C6-C7-C8 -2° | 0.04
- 3: C1-P2-C4-O5 18°; O5-C6-C7-C8 -133° | 0.10
- 4: C1-P2-C4-O5 -100°; O5-C6-C7-C8 177° | 0.35
- 5: C1-P2-C4-O5 157°; O5-C6-C7-C8 23° | 2.78

**CP(C)[C@@H]1O[C@H]1c1ccncc1**

- 1: C1-P2-C4-O5 176°; O5-C6-C7-C8 -165° | 0.00
- 2: C1-P2-C4-O5 56°; O5-C6-C7-C8 -165° | 1.03

**CS(=O)(=O)[C@@H]1O[C@@H]1C(F)(F)F**

- 1: C1-S2-C5-O6 -10°; O6-C7-C8-F9 86° | 0.00
- 2: C1-S2-C5-O6 -61°; O6-C7-C8-F9 111° | 1.03
- 3: C1-S2-C5-O6 125°; O6-C7-C8-F9 -38° | 2.06
- 4: C1-S2-C5-O6 -109°; O6-C7-C8-F9 -167° | 2.28
- 5: C1-S2-C5-O6 156°; O6-C7-C8-F9 0° | 2.40

**CS(=O)(=O)[C@@H]1O[C@H]1CC#N**

- 1: C1-S2-C5-O6 -63°; O6-C7-C8-C9 -82° | 0.00
- 2: C1-S2-C5-O6 -61°; O6-C7-C8-C9 164° | 0.18
- 3: C1-S2-C5-O6 158°; O6-C7-C8-C9 153° | 1.78
- 4: C1-S2-C5-O6 44°; O6-C7-C8-C9 167° | 2.63